Calculated reaction energies (gas phase, 298.15 K, from a machine-learned potential, ±0.03 eV)

reaction: reaction enthalpy (eV)
NC1CCN(C=O)C(=O)C1 + [H][H] (hydrogen) ⇌ NC1CCN(CO)C(=O)C1: -0.424
NC1(Cl)CCN(CO)C(=O)C1 + Cl (hydrogen chloride) ⇌ NC1CCN(CO)C(=O)C1 + ClCl (chlorine): 1.577
NC1CCN(C(O)Cl)C(=O)C1 + Cl (hydrogen chloride) ⇌ NC1CCN(CO)C(=O)C1 + ClCl (chlorine): 1.398
NC1CCN(Cc2cccc(Cl)c2)C(=O)C1 + Cl (hydrogen chloride) ⇌ NC1CCN(Cc2ccccc2)C(=O)C1 + ClCl (chlorine): 1.287
NC1(Cl)CCN(Cc2ccccc2)C(=O)C1 + Cl (hydrogen chloride) ⇌ NC1CCN(Cc2ccccc2)C(=O)C1 + ClCl (chlorine): 1.592
CN1CCC(N)CC1=O + Cc1ccccc1 (toluene) ⇌ NC1CCN(Cc2ccccc2)C(=O)C1 + C (methane): -0.215
NC1CC(=O)N(Cc2ccccc2)C(Cl)C1 + Cl (hydrogen chloride) ⇌ NC1CCN(Cc2ccccc2)C(=O)C1 + ClCl (chlorine): 1.438
NC1CC(=O)N(O)C(Cl)C1 + Cl (hydrogen chloride) ⇌ NC1CCN(O)C(=O)C1 + ClCl (chlorine): 1.331
NC1CCN(O)C(=O)C1Cl + Cl (hydrogen chloride) ⇌ NC1CCN(O)C(=O)C1 + ClCl (chlorine): 1.161
NCC1CC(=O)N(Br)CC1Cl + Cl (hydrogen chloride) ⇌ NCC1CCN(Br)C(=O)C1 + ClCl (chlorine): 1.300
CC1CCN(Br)C(=O)C1 + CN (methylamine) ⇌ NCC1CCN(Br)C(=O)C1 + C (methane): -0.204
NCC1CC(=O)N(Br)C(Cl)C1 + Cl (hydrogen chloride) ⇌ NCC1CCN(Br)C(=O)C1 + ClCl (chlorine): 1.373
CC1CCN(C(=O)O)C(=O)C1 + CN (methylamine) ⇌ NCC1CCN(C(=O)O)C(=O)C1 + C (methane): -0.198
NCC1CC(=O)N(C(=O)O)CC1Cl + Cl (hydrogen chloride) ⇌ NCC1CCN(C(=O)O)C(=O)C1 + ClCl (chlorine): 1.304
NC(Cl)C1CCN(C(=O)O)C(=O)C1 + Cl (hydrogen chloride) ⇌ NCC1CCN(C(=O)O)C(=O)C1 + ClCl (chlorine): 1.521
COC(=O)N1CCC(CN)CC1=O + O (water) ⇌ NCC1CCN(C(=O)O)C(=O)C1 + CO (methanol): -0.161
CC1CCN(C2CC2)C(=O)C1 + CN (methylamine) ⇌ NCC1CCN(C2CC2)C(=O)C1 + C (methane): -0.199
CC(C)N1CCC(CN)CC1=O ⇌ NCC1CCN(C2CC2)C(=O)C1 + [H][H] (hydrogen): 1.684
CCCN1CCC(CN)CC1=O ⇌ NCC1CCN(C2CC2)C(=O)C1 + [H][H] (hydrogen): 1.621
NCC1CC(=O)N(C2CC2)CC1Cl + Cl (hydrogen chloride) ⇌ NCC1CCN(C2CC2)C(=O)C1 + ClCl (chlorine): 1.351
NCC1CCN(C(=O)O)C(=O)C1 + O (water) ⇌ NCC1CCN(C=O)C(=O)C1 + OO (hydrogen peroxide): 3.679
NCC1CC(=O)N(C=O)C(Cl)C1 + Cl (hydrogen chloride) ⇌ NCC1CCN(C=O)C(=O)C1 + ClCl (chlorine): 1.314
NCC1CC(=O)N(C=O)CC1Cl + Cl (hydrogen chloride) ⇌ NCC1CCN(C=O)C(=O)C1 + ClCl (chlorine): 1.277
CC1CCN(C=O)C(=O)C1 + CN (methylamine) ⇌ NCC1CCN(C=O)C(=O)C1 + C (methane): -0.199
NCC1CC(=O)N(CN)CC1Cl + Cl (hydrogen chloride) ⇌ NCC1CCN(CN)C(=O)C1 + ClCl (chlorine): 1.350
NCC1CCN(C(N)Cl)C(=O)C1 + Cl (hydrogen chloride) ⇌ NCC1CCN(CN)C(=O)C1 + ClCl (chlorine): 1.417
CC1CCN(CN)C(=O)C1 + CN (methylamine) ⇌ NCC1CCN(CN)C(=O)C1 + C (methane): -0.181
NCC1CC(=O)N(Cc2ccccc2)CC1Cl + Cl (hydrogen chloride) ⇌ NCC1CCN(Cc2ccccc2)C(=O)C1 + ClCl (chlorine): 1.341
NC(Cl)C1CCN(Cc2ccccc2)C(=O)C1 + Cl (hydrogen chloride) ⇌ NCC1CCN(Cc2ccccc2)C(=O)C1 + ClCl (chlorine): 1.538
NCC1CCN(Cc2cccc([N+](=O)[O-])c2)C(=O)C1 + O (water) ⇌ NCC1CCN(Cc2ccccc2)C(=O)C1 + O[N+](=O)[O-] (nitric acid): 1.320
CC1CCN(Cc2ccccc2)C(=O)C1 + CN (methylamine) ⇌ NCC1CCN(Cc2ccccc2)C(=O)C1 + C (methane): -0.200
NCC1CC(=O)N(N)CC1Cl + Cl (hydrogen chloride) ⇌ NCC1CCN(N)C(=O)C1 + ClCl (chlorine): 1.332
NC(Cl)C1CCN(N)C(=O)C1 + Cl (hydrogen chloride) ⇌ NCC1CCN(N)C(=O)C1 + ClCl (chlorine): 1.535
CC1CCN(N)C(=O)C1 + CN (methylamine) ⇌ NCC1CCN(N)C(=O)C1 + C (methane): -0.199
NCC1CC(=O)N(S)C(Cl)C1 + Cl (hydrogen chloride) ⇌ NCC1CCN(S)C(=O)C1 + ClCl (chlorine): 1.426
CC1CCN(S)C(=O)C1 + CN (methylamine) ⇌ NCC1CCN(S)C(=O)C1 + C (methane): -0.203
NC(Cl)C1CCN(S)C(=O)C1 + Cl (hydrogen chloride) ⇌ NCC1CCN(S)C(=O)C1 + ClCl (chlorine): 1.528
NCC1CC(=O)NC(Cl)C1 + Cl (hydrogen chloride) ⇌ NCC1CCNC(=O)C1 + ClCl (chlorine): 1.461
NCC1(Cl)CCNC(=O)C1 + Cl (hydrogen chloride) ⇌ NCC1CCNC(=O)C1 + ClCl (chlorine): 1.474
CC1CCNC(=O)C1 + CN (methylamine) ⇌ NCC1CCNC(=O)C1 + C (methane): -0.180